Computed conformers (gas phase, atoms numbered as in the SMILES, hydrogens last, from a machine-learned potential, ±0.1 kcal/mol)

**N#CN1CS[C@@H](CC(N)=O)[C@@](O)(/C=N/O)[C@@H](Cl)C1**

| conformer | shape | ΔE (kcal/mol) |
| --- | --- | --- |
| 1 | S5-C6-C7-C8 60°; C6-C7-C8-N9 149°; C7-C8-N9-H24 -179°; C6-C11-O12-H26 140°; C6-C11-C13-N14 -125°; hydrogen bond O12-H···N14 2.01 Å | 0.00 |
| 2 | S5-C6-C7-C8 -73°; C6-C7-C8-N9 152°; C7-C8-N9-H24 -8°; C6-C11-O12-H26 135°; C6-C11-C13-N14 -124°; hydrogen bond O12-H···N14 2.03 Å | 0.13 |
| 3 | S5-C6-C7-C8 -72°; C6-C7-C8-N9 148°; C7-C8-N9-H24 -177°; C6-C11-O12-H26 134°; C6-C11-C13-N14 -124°; hydrogen bond O12-H···N14 2.03 Å | 0.14 |
| 4 | S5-C6-C7-C8 -150°; C6-C7-C8-N9 -145°; C7-C8-N9-H24 23°; C6-C11-O12-H26 142°; C6-C11-C13-N14 -115°; hydrogen bond O12-H···N14 2.10 Å | 0.68 |
| 5 | S5-C6-C7-C8 -126°; C6-C7-C8-N9 -56°; C7-C8-N9-H24 -8°; C6-C11-O12-H26 127°; C6-C11-C13-N14 -113°; hydrogen bond N9-H···O12 2.04 Å; hydrogen bond O12-H···N14 2.00 Å | 0.73 |

**N#CN1CS[C@@H](CC(N)=O)[C@@](O)(/C=N\O)[C@H](Cl)C1**

| conformer | shape | ΔE (kcal/mol) |
| --- | --- | --- |
| 1 | S5-C6-C7-C8 82°; C6-C7-C8-N9 -82°; C7-C8-N9-H24 170°; C6-C11-O12-H26 78°; C6-C11-C13-N14 -79°; hydrogen bond O12-H···O15 1.82 Å | 0.00 |
| 2 | S5-C6-C7-C8 -60°; C6-C7-C8-N9 135°; C7-C8-N9-H24 171°; C6-C11-O12-H26 -178°; C6-C11-C13-N14 92° | 0.81 |
| 3 | S5-C6-C7-C8 -53°; C6-C7-C8-N9 -73°; C7-C8-N9-H24 180°; C6-C11-O12-H26 72°; C6-C11-C13-N14 -73°; hydrogen bond O12-H···O15 1.95 Å | 2.20 |
| 4 | S5-C6-C7-C8 -74°; C6-C7-C8-N9 139°; C7-C8-N9-H24 -14°; C6-C11-O12-H26 40°; C6-C11-C13-N14 57° | 3.15 |

**N#CN1CS[C@@H](CC(N)=O)[C@](O)(/C=N/O)[C@H](Cl)C1**

| conformer | shape | ΔE (kcal/mol) |
| --- | --- | --- |
| 1 | S5-C6-C7-C8 -72°; C6-C7-C8-N9 149°; C7-C8-N9-H24 -179°; C6-C11-O12-H26 168°; C6-C11-C13-N14 -39° | 0.00 |
| 2 | S5-C6-C7-C8 -75°; C6-C7-C8-N9 148°; C7-C8-N9-H24 -11°; C6-C11-O12-H26 -131°; C6-C11-C13-N14 117°; hydrogen bond O12-H···N14 2.07 Å | 0.38 |
| 3 | S5-C6-C7-C8 174°; C6-C7-C8-N9 97°; C7-C8-N9-H24 -8°; C6-C11-O12-H26 -73°; C6-C11-C13-N14 -36°; hydrogen bond O12-H···O10 1.87 Å | 1.02 |
| 4 | S5-C6-C7-C8 60°; C6-C7-C8-N9 -127°; C7-C8-N9-H24 14°; C6-C11-O12-H26 -49°; C6-C11-C13-N14 115°; hydrogen bond O12-H···O10 1.71 Å | 2.17 |
| 5 | S5-C6-C7-C8 70°; C6-C7-C8-N9 -84°; C7-C8-N9-H24 174°; C6-C11-O12-H26 -78°; C6-C11-C13-N14 115°; hydrogen bond O12-H···O10 2.03 Å | 2.36 |